Computed positions (Å), relaxed positions (Å), forces (eV/Å, ±0.009) and work on the way back, half of force times distance (eV), distorted molecules. Atoms in the order of the SMILES, hydrogens last

CC(=O)O[C@H](CO)Cc1ccc(C)cc1:

C1: at (4.711, 0.797, -0.889); relaxed (4.883, 0.656, -0.760); force (12.175, -7.910, 4.525); work (1.897)
C2: at (3.519, 0.373, -1.019); relaxed (3.426, 0.338, -0.911); force (-12.492, -0.582, 2.480); work (0.725)
O3: at (2.987, -0.479, -1.586); relaxed (2.968, -0.505, -1.638); force (-0.418, -3.382, -3.170); work (0.130)
O4: at (2.529, 1.054, -0.092); relaxed (2.674, 1.124, -0.112); force (10.259, 3.339, 1.922); work (0.841)
C5: at (1.251, 1.000, -0.054); relaxed (1.246, 0.902, -0.167); force (-3.888, -3.565, -3.284); work (0.370)
C6: at (0.552, 2.273, 0.313); relaxed (0.627, 2.194, 0.314); force (0.895, 0.382, -1.524); work (0.018)
O7: at (0.900, 3.482, -0.482); relaxed (0.957, 3.286, -0.519); force (2.946, -3.045, 1.528); work (0.354)
C8: at (0.917, -0.331, 0.693); relaxed (0.874, -0.294, 0.700); force (-7.422, 3.505, -0.703); work (0.222)
C9: at (-0.717, -0.839, 0.427); relaxed (-0.573, -0.673, 0.531); force (6.335, 5.424, 10.515); work (1.453)
C10: at (-1.071, -1.370, -0.654); relaxed (-1.003, -1.286, -0.646); force (11.691, -0.782, -3.672); work (0.350)
C11: at (-2.268, -1.453, -0.914); relaxed (-2.340, -1.612, -0.830); force (-14.722, -5.291, -1.909); work (0.870)
C12: at (-3.241, -1.368, 0.149); relaxed (-3.288, -1.342, 0.157); force (3.016, 2.397, 1.086); work (-0.035)
C13: at (-4.654, -1.709, 0.004); relaxed (-4.729, -1.726, -0.030); force (-3.547, 1.874, -3.824); work (0.182)
C14: at (-2.715, -0.690, 1.554); relaxed (-2.856, -0.731, 1.333); force (-12.643, -5.388, -7.316); work (1.810)
C15: at (-1.548, -0.502, 1.693); relaxed (-1.518, -0.400, 1.517); force (12.169, 1.528, -3.712); work (0.587)
H16: at (5.180, 0.528, 0.354); relaxed (5.185, 0.494, 0.272); force (-1.873, 0.727, -3.323); work (0.119)
H17: at (5.555, 0.032, -1.422); relaxed (5.459, 0.022, -1.422); force (-2.633, 2.158, 0.921); work (0.116)
H18: at (5.031, 1.662, -0.960); relaxed (5.059, 1.703, -0.996); force (2.166, 8.389, -1.059); work (0.221)
H19: at (1.116, 0.816, -1.108); relaxed (0.973, 0.720, -1.206); force (-2.120, -0.382, -0.941); work (0.216)
H20: at (-0.461, 2.051, 0.307); relaxed (-0.456, 2.097, 0.295); force (-2.033, 0.116, -0.399); work (0.000)
H21: at (0.838, 2.427, 1.278); relaxed (0.938, 2.378, 1.348); force (0.593, 0.996, 2.975); work (0.109)
H22: at (1.919, 3.311, -0.335); relaxed (1.914, 3.357, -0.525); force (-2.548, 1.302, -0.995); work (0.131)
H23: at (0.972, -0.186, 1.713); relaxed (1.087, -0.055, 1.744); force (0.351, 0.278, 2.238); work (0.073)
H24: at (1.451, -1.095, 0.414); relaxed (1.509, -1.130, 0.410); force (3.395, -3.715, -1.871); work (0.167)
H25: at (-0.157, -1.611, -1.334); relaxed (-0.281, -1.508, -1.423); force (-2.050, 0.335, 0.598); work (0.118)
H26: at (-2.609, -2.204, -1.746); relaxed (-2.653, -2.083, -1.753); force (0.307, 2.065, 0.927); work (0.115)
H27: at (-4.964, -2.678, 0.279); relaxed (-4.906, -2.747, 0.311); force (-0.094, -1.109, 0.977); work (0.051)
H28: at (-5.453, -0.949, 0.327); relaxed (-5.386, -1.069, 0.536); force (1.515, -0.930, 0.489); work (0.158)
H29: at (-5.077, -1.712, -1.158); relaxed (-5.014, -1.675, -1.079); force (1.757, -0.058, 2.313); work (0.146)
H30: at (-3.546, -0.630, 2.112); relaxed (-3.575, -0.509, 2.111); force (-2.342, 0.869, 2.672); work (0.085)
H31: at (-1.174, 0.159, 2.400); relaxed (-1.206, 0.076, 2.438); force (1.256, 0.455, 1.536); work (-0.010)

Sum of the work: 11.590 eV. Energy above the relaxed shape: 11.657 eV

O=CC/N=C/Br:

O1: at (-2.600, 0.413, 0.780); relaxed (-2.540, 0.418, 0.837); force (-1.324, -0.476, 0.617); work (-0.023)
C2: at (-1.479, 0.762, 0.647); relaxed (-1.422, 0.797, 0.597); force (2.560, 0.603, -2.308); work (0.141)
C3: at (-0.498, 0.119, -0.433); relaxed (-0.541, 0.147, -0.447); force (-2.728, 1.242, -1.412); work (0.086)
N4: at (0.842, 0.317, -0.041); relaxed (0.854, 0.304, -0.075); force (2.418, -2.693, 0.134); work (0.030)
C5: at (1.560, -0.776, -0.036); relaxed (1.560, -0.731, -0.087); force (-0.827, 2.900, -0.109); work (0.068)
Br6: at (3.413, -0.678, 0.319); relaxed (3.388, -0.665, 0.376); force (-0.310, -0.072, 0.081); work (0.006)
H7: at (-1.006, 1.672, 1.077); relaxed (-0.973, 1.658, 1.118); force (-0.370, -0.294, 0.461); work (0.005)
H8: at (-0.700, 0.729, -1.465); relaxed (-0.701, 0.697, -1.378); force (0.413, -1.197, 2.420); work (0.124)
H9: at (-0.841, -0.914, -0.627); relaxed (-0.858, -0.889, -0.595); force (0.328, 0.238, 0.117); work (0.002)
H10: at (1.224, -1.761, -0.318); relaxed (1.233, -1.736, -0.349); force (-0.159, -0.252, 0.000); work (-0.004)

Sum of the work: 0.435 eV. Energy above the relaxed shape: 0.469 eV

C/C=C\C=C\Br:

C1: at (0.387, -1.706, 1.071); relaxed (0.433, -1.712, 1.038); force (2.009, -0.809, -1.621); work (0.075)
C2: at (-0.005, -0.335, 1.374); relaxed (-0.036, -0.330, 1.356); force (-1.200, 1.734, -0.605); work (0.028)
C3: at (-0.307, 0.680, 0.513); relaxed (-0.265, 0.667, 0.486); force (1.456, -1.668, -0.783); work (0.052)
C4: at (-0.075, 0.619, -0.960); relaxed (-0.092, 0.597, -0.955); force (-0.605, -0.736, 1.628); work (0.017)
C5: at (-0.381, 1.635, -1.734); relaxed (-0.341, 1.649, -1.739); force (0.014, 1.754, -1.213); work (0.016)
Br6: at (-0.123, 1.605, -3.644); relaxed (-0.123, 1.599, -3.604); force (-0.109, -0.074, 0.707); work (0.014)
H7: at (-0.313, -2.437, 1.438); relaxed (-0.291, -2.449, 1.386); force (-0.328, -0.238, 0.049); work (-0.003)
H8: at (0.605, -1.886, -0.028); relaxed (0.591, -1.872, -0.025); force (-0.638, 0.190, 1.201); work (0.008)
H9: at (1.367, -1.927, 1.537); relaxed (1.372, -1.924, 1.553); force (-0.486, 0.038, 0.076); work (-0.001)
H10: at (-0.191, -0.115, 2.411); relaxed (-0.209, -0.119, 2.404); force (0.044, 0.025, 0.350); work (-0.002)
H11: at (-0.582, 1.625, 0.904); relaxed (-0.606, 1.618, 0.878); force (-0.357, 0.693, 0.332); work (-0.002)
H12: at (0.250, -0.303, -1.407); relaxed (0.247, -0.325, -1.406); force (0.147, -0.172, -0.008); work (0.002)
H13: at (-0.692, 2.635, -1.399); relaxed (-0.683, 2.604, -1.371); force (0.054, -0.736, -0.115); work (0.010)

Sum of the work: 0.214 eV. Energy above the relaxed shape: 0.218 eV

NC(=O)[C@H](C=O)/C=C\CF:

N1: at (-0.301, 2.179, -1.978); relaxed (-0.301, 2.179, -1.978); force (0.044, -0.166, -0.002); work (0.000)
C2: at (0.220, 1.873, -0.766); relaxed (0.220, 1.873, -0.766); force (-0.247, 0.675, 0.514); work (0.000)
O3: at (0.866, 2.654, -0.096); relaxed (0.866, 2.654, -0.096); force (0.229, 0.186, -0.111); work (0.000)
C4: at (-0.057, 0.480, -0.249); relaxed (-0.014, 0.418, -0.328); force (1.244, -2.340, -3.590); work (0.241)
C5: at (-1.500, 0.069, -0.339); relaxed (-1.500, 0.069, -0.339); force (-0.575, 0.233, 0.600); work (0.000)
O6: at (-2.207, 0.207, -1.306); relaxed (-2.207, 0.207, -1.306); force (0.145, -0.039, -0.112); work (0.000)
C7: at (0.632, 0.149, 0.999); relaxed (0.632, 0.149, 0.999); force (0.060, 0.429, 1.118); work (0.000)
C8: at (0.864, -1.044, 1.550); relaxed (0.864, -1.044, 1.550); force (-0.029, -0.048, -0.092); work (0.000)
C9: at (0.589, -2.399, 0.992); relaxed (0.589, -2.399, 0.992); force (-0.054, -0.009, 0.010); work (0.000)
F10: at (-0.216, -2.349, -0.139); relaxed (-0.216, -2.349, -0.139); force (0.005, 0.004, -0.007); work (0.000)
H11: at (-1.032, 1.593, -2.345); relaxed (-1.032, 1.593, -2.345); force (-0.023, -0.011, -0.007); work (0.000)
H12: at (-0.277, 3.148, -2.241); relaxed (-0.277, 3.148, -2.241); force (0.039, -0.004, 0.009); work (0.000)
H13: at (0.419, -0.209, -1.111); relaxed (0.419, -0.209, -1.111); force (-0.947, 1.303, 1.605); work (0.000)
H14: at (-1.898, -0.336, 0.604); relaxed (-1.898, -0.336, 0.604); force (-0.094, -0.193, -0.052); work (0.000)
H15: at (0.924, 1.034, 1.547); relaxed (0.924, 1.034, 1.547); force (0.139, -0.054, 0.173); work (0.000)
H16: at (1.335, -1.069, 2.526); relaxed (1.335, -1.069, 2.526); force (0.057, 0.022, -0.062); work (0.000)
H17: at (0.078, -3.021, 1.727); relaxed (0.078, -3.021, 1.727); force (0.006, 0.001, 0.000); work (0.000)
H18: at (1.518, -2.896, 0.706); relaxed (1.518, -2.896, 0.706); force (-0.001, 0.011, 0.006); work (0.000)

Sum of the work: 0.241 eV. Energy above the relaxed shape: 0.261 eV

C=C[C@H](F)OC(=O)CN(C)C:

C1: at (4.069, -1.747, 0.277); relaxed (4.069, -1.747, 0.277); force (-0.338, 0.097, 0.241); work (0.000)
C2: at (2.930, -1.963, -0.373); relaxed (2.930, -1.963, -0.373); force (1.143, -0.998, -2.447); work (0.000)
C3: at (1.586, -1.806, 0.061); relaxed (1.607, -1.719, 0.259); force (0.240, 4.190, 9.053); work (1.081)
F4: at (0.901, -2.898, 0.322); relaxed (0.901, -2.898, 0.322); force (-1.139, -2.087, -1.207); work (0.000)
O5: at (0.878, -0.840, -0.561); relaxed (0.878, -0.840, -0.561); force (-0.681, 0.204, -2.769); work (0.000)
C6: at (-0.134, -0.155, 0.049); relaxed (-0.134, -0.155, 0.049); force (-0.088, -0.127, 0.678); work (0.000)
O7: at (-0.364, -0.215, 1.223); relaxed (-0.364, -0.215, 1.223); force (0.017, -0.040, -0.229); work (0.000)
C8: at (-0.878, 0.668, -0.988); relaxed (-0.878, 0.668, -0.988); force (0.031, 0.018, -0.027); work (0.000)
N9: at (-1.981, 1.461, -0.520); relaxed (-1.981, 1.461, -0.520); force (0.066, -0.025, -0.010); work (0.000)
C10: at (-1.591, 2.529, 0.384); relaxed (-1.591, 2.529, 0.384); force (-0.013, 0.004, 0.025); work (0.000)
C11: at (-3.089, 0.675, -0.006); relaxed (-3.089, 0.675, -0.006); force (-0.018, -0.020, -0.032); work (0.000)
H12: at (4.072, -1.377, 1.293); relaxed (4.072, -1.377, 1.293); force (-0.068, -0.005, 0.015); work (0.000)
H13: at (5.026, -1.933, -0.188); relaxed (5.026, -1.933, -0.188); force (-0.082, 0.004, -0.061); work (0.000)
H14: at (2.909, -2.336, -1.388); relaxed (2.909, -2.336, -1.388); force (0.772, -0.143, -0.388); work (0.000)
H15: at (1.677, -1.324, 1.270); relaxed (1.677, -1.324, 1.270); force (0.114, -1.103, -2.867); work (0.000)
H16: at (-1.226, -0.032, -1.751); relaxed (-1.226, -0.032, -1.751); force (0.009, 0.000, 0.012); work (0.000)
H17: at (-0.140, 1.310, -1.472); relaxed (-0.140, 1.310, -1.472); force (0.015, 0.012, -0.020); work (0.000)
H18: at (-2.446, 3.187, 0.535); relaxed (-2.446, 3.187, 0.535); force (0.005, 0.006, 0.003); work (0.000)
H19: at (-0.792, 3.113, -0.073); relaxed (-0.792, 3.113, -0.073); force (0.004, 0.003, 0.001); work (0.000)
H20: at (-1.251, 2.170, 1.361); relaxed (-1.251, 2.170, 1.361); force (0.002, 0.000, -0.016); work (0.000)
H21: at (-3.378, -0.069, -0.749); relaxed (-3.378, -0.069, -0.749); force (0.010, 0.017, 0.024); work (0.000)
H22: at (-3.939, 1.335, 0.157); relaxed (-3.939, 1.335, 0.157); force (-0.006, 0.001, 0.004); work (0.000)
H23: at (-2.859, 0.163, 0.934); relaxed (-2.859, 0.163, 0.934); force (0.005, -0.006, 0.015); work (0.000)

Sum of the work: 1.081 eV. Energy above the relaxed shape: 1.224 eV